**Effects of one substituent (computed, gas phase, 298.15 K, machine-learned potential, ±2 kJ/mol)**

**Bond dissociation enthalpy**

substituent,molecule,product,bond dissociation enthalpy (kJ/mol)
benzyl,O=S(=O)(O)CCc1ccccc1,O=[S](=O)O + [CH2]Cc1ccccc1,341
methoxymethyl,COCCS(=O)(=O)O,[CH2]COC + O=[S](=O)O,345
acetamido,CC(=O)NCS(=O)(=O)O,[CH2]NC(C)=O + O=[S](=O)O,314
ethyl,CCCS(=O)(=O)O,[CH2]CC + O=[S](=O)O,332
amino,NCS(=O)(=O)O,[CH2]N + O=[S](=O)O,305
cyanomethyl,N#CCCS(=O)(=O)O,[CH2]CC#N + O=[S](=O)O,328
propargyl,C#CCCS(=O)(=O)O,C#CC[CH2] + O=[S](=O)O,335
methylsulfonyl,CS(=O)(=O)CS(=O)(=O)O,[CH2]S(C)(=O)=O + O=[S](=O)O,335
methylthio,CSCS(=O)(=O)O,[CH2]SC + O=[S](=O)O,298
4-methylphenyl,Cc1ccc(CS(=O)(=O)O)cc1,[CH2]c1ccc(C)cc1 + O=[S](=O)O,282
phenoxy,O=S(=O)(O)COc1ccccc1,O=[S](=O)O + [CH2]Oc1ccccc1,302
cyclobutyl,O=S(=O)(O)CC1CCC1,O=[S](=O)O + [CH2]C1CCC1,329
difluoromethyl,O=S(=O)(O)CC(F)F,O=[S](=O)O + [CH2]C(F)F,324
carbamoyl,NC(=O)CS(=O)(=O)O,[CH2]C(N)=O + O=[S](=O)O,321
2-hydroxyethyl,O=S(=O)(O)CCCO,O=[S](=O)O + [CH2]CCO,354
aminomethyl,NCCS(=O)(=O)O,[CH2]CN + O=[S](=O)O,355
methoxycarbonyl,COC(=O)CS(=O)(=O)O,[CH2]C(=O)OC + O=[S](=O)O,310
dihydroxyboryl,O=S(=O)(O)CB(O)O,O=[S](=O)O + [CH2]B(O)O,331
chloromethyl,O=S(=O)(O)CCCl,O=[S](=O)O + [CH2]CCl,324
hydroxy,O=S(=O)(O)CO,O=[S](=O)O + [CH2]O,312
carboxymethyl,O=C(O)CCS(=O)(=O)O,[CH2]CC(=O)O + O=[S](=O)O,341
hydroxymethyl,O=S(=O)(O)CCO,O=[S](=O)O + [CH2]CO,341
formyl,O=CCS(=O)(=O)O,[CH2]C=O + O=[S](=O)O,292
2-thienyl,O=S(=O)(O)Cc1cccs1,O=[S](=O)O + [CH2]c1cccs1,266
methylsulfinyl,CS(=O)CS(=O)(=O)O,[CH2]S(C)=O + O=[S](=O)O,340
4-pyridyl,O=S(=O)(O)Cc1ccncc1,O=[S](=O)O + [CH2]c1ccncc1,280
4-methoxyphenyl,COc1ccc(CS(=O)(=O)O)cc1,[CH2]c1ccc(OC)cc1 + O=[S](=O)O,283
nitro,O=[N+]([O-])CS(=O)(=O)O,[CH2][N+](=O)[O-] + O=[S](=O)O,295
4-aminophenyl,Nc1ccc(CS(=O)(=O)O)cc1,[CH2]c1ccc(N)cc1 + O=[S](=O)O,282
fluoromethyl,O=S(=O)(O)CCF,O=[S](=O)O + [CH2]CF,330
tert-butyl,CC(C)(C)CS(=O)(=O)O,[CH2]C(C)(C)C + O=[S](=O)O,327
methoxy,COCS(=O)(=O)O,[CH2]OC + O=[S](=O)O,306
fluoro,O=S(=O)(O)CF,O=[S](=O)O + [CH2]F,309
trifluoromethoxy,O=S(=O)(O)COC(F)(F)F,O=[S](=O)O + [CH2]OC(F)(F)F,299
4-(trifluoromethyl)phenyl,O=S(=O)(O)Cc1ccc(C(F)(F)F)cc1,O=[S](=O)O + [CH2]c1ccc(C(F)(F)F)cc1,277
dimethylphosphino,CP(C)CS(=O)(=O)O,[CH2]P(C)C + O=[S](=O)O,314
vinyl,C=CCS(=O)(=O)O,[CH2]C=C + O=[S](=O)O,270
methyl,CCS(=O)(=O)O,[CH2]C + O=[S](=O)O,331
4-fluorophenyl,O=S(=O)(O)Cc1ccc(F)cc1,O=[S](=O)O + [CH2]c1ccc(F)cc1,281
phenyl,O=S(=O)(O)Cc1ccccc1,O=[S](=O)O + [CH2]c1ccccc1,282

substituent,molecule,product,bond dissociation enthalpy (kJ/mol)
ethyl,CCCOC(=O)c1cccc(CO)c1,CCC[O] + O=[C]c1cccc(CO)c1,421
carboxy,O=C(O)COC(=O)c1cccc(CO)c1,[O]CC(=O)O + O=[C]c1cccc(CO)c1,424
formyl,O=CCOC(=O)c1cccc(CO)c1,[O]CC=O + O=[C]c1cccc(CO)c1,419
H,COC(=O)c1cccc(CO)c1,C[O] + O=[C]c1cccc(CO)c1,421
acetyl,CC(=O)COC(=O)c1cccc(CO)c1,CC(=O)C[O] + O=[C]c1cccc(CO)c1,416
cyano,N#CCOC(=O)c1cccc(CO)c1,N#CC[O] + O=[C]c1cccc(CO)c1,421
hydroxymethyl,O=C(OCCO)c1cccc(CO)c1,O=[C]c1cccc(CO)c1 + [O]CCO,419
fluoro,O=C(OCF)c1cccc(CO)c1,O=[C]c1cccc(CO)c1 + [O]CF,396
acetoxy,CC(=O)OCOC(=O)c1cccc(CO)c1,CC(=O)OC[O] + O=[C]c1cccc(CO)c1,406
chloro,O=C(OCCl)c1cccc(CO)c1,O=[C]c1cccc(CO)c1 + [O]CCl,405
trifluoromethyl,O=C(OCC(F)(F)F)c1cccc(CO)c1,O=[C]c1cccc(CO)c1 + [O]CC(F)(F)F,420
methoxy,COCOC(=O)c1cccc(CO)c1,COC[O] + O=[C]c1cccc(CO)c1,405
bromo,O=C(OCBr)c1cccc(CO)c1,O=[C]c1cccc(CO)c1 + [O]CBr,398
carbamoyl,NC(=O)COC(=O)c1cccc(CO)c1,NC(=O)C[O] + O=[C]c1cccc(CO)c1,411
methylsulfonyl,CS(=O)(=O)COC(=O)c1cccc(CO)c1,CS(=O)(=O)C[O] + O=[C]c1cccc(CO)c1,420
nitro,O=C(OC[N+](=O)[O-])c1cccc(CO)c1,O=[C]c1cccc(CO)c1 + [O]C[N+](=O)[O-],415
tert-butyl,CC(C)(C)COC(=O)c1cccc(CO)c1,CC(C)(C)C[O] + O=[C]c1cccc(CO)c1,419
phenyl,O=C(OCc1ccccc1)c1cccc(CO)c1,O=[C]c1cccc(CO)c1 + [O]Cc1ccccc1,420
aminomethyl,NCCOC(=O)c1cccc(CO)c1,NCC[O] + O=[C]c1cccc(CO)c1,420
methylthio,CSCOC(=O)c1cccc(CO)c1,CSC[O] + O=[C]c1cccc(CO)c1,406
ethynyl,C#CCOC(=O)c1cccc(CO)c1,C#CC[O] + O=[C]c1cccc(CO)c1,421
vinyl,C=CCOC(=O)c1cccc(CO)c1,C=CC[O] + O=[C]c1cccc(CO)c1,421
cyclopropyl,O=C(OCC1CC1)c1cccc(CO)c1,O=[C]c1cccc(CO)c1 + [O]CC1CC1,420
methyl,CCOC(=O)c1cccc(CO)c1,CC[O] + O=[C]c1cccc(CO)c1,421
isopropyl,CC(C)COC(=O)c1cccc(CO)c1,CC(C)C[O] + O=[C]c1cccc(CO)c1,420
amino,NCOC(=O)c1cccc(CO)c1,NC[O] + O=[C]c1cccc(CO)c1,418
dimethylamino,CN(C)COC(=O)c1cccc(CO)c1,CN(C)C[O] + O=[C]c1cccc(CO)c1,421
methoxycarbonyl,COC(=O)COC(=O)c1cccc(CO)c1,COC(=O)C[O] + O=[C]c1cccc(CO)c1,427
acetamido,CC(=O)NCOC(=O)c1cccc(CO)c1,CC(=O)NC[O] + O=[C]c1cccc(CO)c1,425
mercapto,O=C(OCS)c1cccc(CO)c1,O=[C]c1cccc(CO)c1 + [O]CS,418
hydroxy,O=C(OCO)c1cccc(CO)c1,O=[C]c1cccc(CO)c1 + [O]CO,417

**Proton affinity**

substituent,molecule,product,proton affinity (kJ/mol)
ethynyl,C#CCOC(=O)C(O)C(C)C,C#CCOC(=[OH+])C(O)C(C)C,849
methylthio,CSCOC(=O)C(O)C(C)C,CSCOC(=[OH+])C(O)C(C)C,864
carbamoyl,CC(C)C(O)C(=O)OCC(N)=O,CC(C)C(O)C(=[OH+])OCC(N)=O,860
nitro,CC(C)C(O)C(=O)OC[N+](=O)[O-],CC(C)C(O)C(=[OH+])OC[N+](=O)[O-],802
acetoxy,CC(=O)OCOC(=O)C(O)C(C)C,CC(=O)OCOC(=[OH+])C(O)C(C)C,852
methoxy,COCOC(=O)C(O)C(C)C,COCOC(=[OH+])C(O)C(C)C,855
mercapto,CC(C)C(O)C(=O)OCS,CC(C)C(O)C(=[OH+])OCS,844
fluoro,CC(C)C(O)C(=O)OCF,CC(C)C(O)C(=[OH+])OCF,820
hydroxy,CC(C)C(O)C(=O)OCO,CC(C)C(O)C(=[OH+])OCO,842
vinyl,C=CCOC(=O)C(O)C(C)C,C=CCOC(=[OH+])C(O)C(C)C,862
acetyl,CC(=O)COC(=O)C(O)C(C)C,CC(=O)COC(=[OH+])C(O)C(C)C,859
trifluoromethyl,CC(C)C(O)C(=O)OCC(F)(F)F,CC(C)C(O)C(=[OH+])OCC(F)(F)F,818
methylsulfonyl,CC(C)C(O)C(=O)OCS(C)(=O)=O,CC(C)C(O)C(=[OH+])OCS(C)(=O)=O,828
ethyl,CCCOC(=O)C(O)C(C)C,CCCOC(=[OH+])C(O)C(C)C,862
tert-butyl,CC(C)C(O)C(=O)OCC(C)(C)C,CC(C)C(O)C(=[OH+])OCC(C)(C)C,867
phenyl,CC(C)C(O)C(=O)OCc1ccccc1,CC(C)C(O)C(=[OH+])OCc1ccccc1,866
hydroxymethyl,CC(C)C(O)C(=O)OCCO,CC(C)C(O)C(=[OH+])OCCO,860
formyl,CC(C)C(O)C(=O)OCC=O,CC(C)C(O)C(=[OH+])OCC=O,842
isopropyl,CC(C)COC(=O)C(O)C(C)C,CC(C)COC(=[OH+])C(O)C(C)C,865
cyclopropyl,CC(C)C(O)C(=O)OCC1CC1,CC(C)C(O)C(=[OH+])OCC1CC1,865
methoxycarbonyl,COC(=O)COC(=O)C(O)C(C)C,COC(=O)COC(=[OH+])C(O)C(C)C,852
methyl,CCOC(=O)C(O)C(C)C,CCOC(=[OH+])C(O)C(C)C,853
cyano,CC(C)C(O)C(=O)OCC#N,CC(C)C(O)C(=[OH+])OCC#N,805
bromo,CC(C)C(O)C(=O)OCBr,CC(C)C(O)C(=[OH+])OCBr,828
chloro,CC(C)C(O)C(=O)OCCl,CC(C)C(O)C(=[OH+])OCCl,834
carboxy,CC(C)C(O)C(=O)OCC(=O)O,CC(C)C(O)C(=[OH+])OCC(=O)O,846